## Computed torsional energies of N#C[C@@H]1CC[C@@H](N)C1 (gas phase, the rest relaxed at each angle, atoms numbered as in the SMILES, hydrogens last, machine-learned potential, ±0.1 kcal/mol)

C5-C6-N7-H15 angle (degrees)  energy (kcal/mol)
-165                          0.2
-150                          0.8
-135                          1.5
-120                          1.8
-105                          1.6
-90                           1.1
-75                           0.6
-60                           0.6
-45                           1.1
-30                           2.0
-15                           2.9
0                             3.1
15                            2.6
30                            1.7
45                            0.8
60                            0.4
75                            0.6
90                            1.2
105                           1.9
120                           2.1
135                           1.7
150                           0.8
165                           0.3
180                           0.0